**Electron affinities of radicals (computed, isolated molecules, 298.15 K, from a machine-learned potential, ±2 kJ/mol)**

radical	anion	electron affinity (kJ/mol)
[NH]N1CCC(C(N)=O)C1	[NH-]N1CCC(C(N)=O)C1	69
NC(=O)[C]1CCNC1	NC(=O)[C-]1CCNC1	130
[NH]C1CCN(C(N)=O)C1	[NH-]C1CCN(C(N)=O)C1	133
NC(=O)[C]1CCN(N)C1	NC(=O)[C-]1CCN(N)C1	141
NC(=O)C1CC[N]C1	NC(=O)C1CC[N-]C1	143
NC(=O)[C]1CCN(S)C1	NC(=O)[C-]1CCN(S)C1	154
NC(=O)C1CCN([S])C1	NC(=O)C1CCN([S-])C1	176
[NH]C(=O)N1CCCC1	[NH-]C(=O)N1CCCC1	239
NC(=O)N1CCC([S])C1	NC(=O)N1CCC([S-])C1	251
[NH]C(=O)N1CCC(N)C1	[NH-]C(=O)N1CCC(N)C1	255
[NH]C(=O)N1CCC(S)C1	[NH-]C(=O)N1CCC(S)C1	263
[NH]C(=O)C1CCNC1	[NH-]C(=O)C1CCNC1	281
[NH]C(=O)C1CCN(N)C1	[NH-]C(=O)C1CCN(N)C1	292
[NH]C(=O)C1CCN(S)C1	[NH-]C(=O)C1CCN(S)C1	303